Acidities, computed (isolated molecules, 298.15 K, ±0.5 kcal/mol):

CS(=O)CN=CBr

ion formed,atom,deprotonation enthalpy (kcal/mol)
CS(=O)[CH-]N=CBr,C,349.9
[CH2-]S(=O)CN=CBr,C,368.6

CCCC(C)C[N+](=O)[O-]

ion formed,atom,deprotonation enthalpy (kcal/mol)
CCCC(C)[CH-][N+](=O)[O-],C,355.2